**Heats of reaction, calculated (isolated molecules, 298.15 K, ±0.8 kcal/mol)**

| reaction | type | ΔH (kcal/mol) |
| --- | --- | --- |
| CN(C)C1CCC(C(=O)O)CC1 + methane (C) -> CC1CCC(N(C)C)CC1 + formic acid (O=CO) | exchange of groups with methane | 9.0 |
| CN(C)C1CCC(C(=O)O)CC1 + methanol (CO) -> COC(=O)C1CCC(N(C)C)CC1 + water (O) | esterification with methanol | -4.9 |
| CN(C)C1CCC(C(=O)O)CC1 + methylamine (CN) -> CNC(=O)C1CCC(N(C)C)CC1 + water (O) | condensation of the acid with methylamine | -6.4 |
| CN(C)C1CCC(C(=O)O)CC1 + chlorine (ClCl) -> CN(C)C1CCC(C(=O)O)C(Cl)C1 + hydrogen chloride (Cl) | chlorination of a saturated carbon | -30.8 |